## Computed geometry (gas phase, Å, at the energy minimum)

16
C5H4ClF3O3
F 3.0183 -0.9398 -0.5273
O -0.9793 -0.7794 0.5478
O -2.3863 -0.6947 2.2704
H 0.0405 -0.6517 -1.8455
C 0.2637 -0.3029 0.2315
F 2.2545 0.7391 -1.6452
C -1.7524 -0.0877 1.4698
C 2.1246 -0.5700 -1.4432
C -1.8029 1.4173 1.3377
H -0.9297 1.8535 1.8117
H -2.7118 1.7540 1.8216
O 0.8671 0.4740 0.9063
Cl -1.8310 1.9509 -0.3544
H 0.6612 -2.0289 -0.9458
F 2.4440 -1.1867 -2.5882
C 0.7196 -0.9471 -1.0472

Structure: O=C(CCl)OC(=O)CC(F)(F)F